# Effects of one substituent, computed (gas phase, 298.15 K, from a machine-learned potential, ±3 kJ/mol)

## Bond dissociation enthalpy

substituent: molecule | product | bond dissociation enthalpy (kJ/mol)
isopropyl: CC(C)c1cccc(NC(=O)CC2CC2)c1 | CC(C)c1[c]ccc(NC(=O)CC2CC2)c1 + [H] | 471.3
aminomethyl: NCc1cccc(NC(=O)CC2CC2)c1 | NCc1[c]ccc(NC(=O)CC2CC2)c1 + [H] | 477.6
methoxy: COc1cccc(NC(=O)CC2CC2)c1 | COc1[c]ccc(NC(=O)CC2CC2)c1 + [H] | 477.9
methylthio: CSc1cccc(NC(=O)CC2CC2)c1 | CSc1[c]ccc(NC(=O)CC2CC2)c1 + [H] | 476.1
amino: Nc1cccc(NC(=O)CC2CC2)c1 | Nc1[c]ccc(NC(=O)CC2CC2)c1 + [H] | 476.7
ethyl: CCc1cccc(NC(=O)CC2CC2)c1 | CCc1[c]ccc(NC(=O)CC2CC2)c1 + [H] | 474.0
formyl: O=Cc1cccc(NC(=O)CC2CC2)c1 | O=Cc1[c]ccc(NC(=O)CC2CC2)c1 + [H] | 477.3
tert-butyl: CC(C)(C)c1cccc(NC(=O)CC2CC2)c1 | CC(C)(C)c1[c]ccc(NC(=O)CC2CC2)c1 + [H] | 468.7
bromo: O=C(CC1CC1)Nc1cccc(Br)c1 | O=C(CC1CC1)Nc1cc[c]c(Br)c1 + [H] | 480.1
methyl: Cc1cccc(NC(=O)CC2CC2)c1 | Cc1[c]ccc(NC(=O)CC2CC2)c1 + [H] | 474.0
dimethylamino: CN(C)c1cccc(NC(=O)CC2CC2)c1 | CN(C)c1[c]ccc(NC(=O)CC2CC2)c1 + [H] | 468.4
ethynyl: C#Cc1cccc(NC(=O)CC2CC2)c1 | C#Cc1[c]ccc(NC(=O)CC2CC2)c1 + [H] | 479.6

substituent: molecule | product | bond dissociation enthalpy (kJ/mol)
methoxycarbonyl: COC(=O)c1ccc2ccc(C(=O)O)cc2n1 | COC(=O)c1ccc2c[c]c(C(=O)O)cc2n1 + [H] | 480.0
hydroxymethyl: O=C(O)c1ccc2ccc(CO)nc2c1 | O=C(O)c1[c]cc2ccc(CO)nc2c1 + [H] | 480.3
chloro: O=C(O)c1ccc2ccc(Cl)nc2c1 | O=C(O)c1[c]cc2ccc(Cl)nc2c1 + [H] | 480.7
methylthio: CSc1ccc2ccc(C(=O)O)cc2n1 | CSc1ccc2c[c]c(C(=O)O)cc2n1 + [H] | 479.8
tert-butyl: CC(C)(C)c1ccc2ccc(C(=O)O)cc2n1 | CC(C)(C)c1ccc2c[c]c(C(=O)O)cc2n1 + [H] | 479.6
hydroxy: O=C(O)c1ccc2ccc(O)nc2c1 | O=C(O)c1[c]cc2ccc(O)nc2c1 + [H] | 480.3
methylsulfonyl: CS(=O)(=O)c1ccc2ccc(C(=O)O)cc2n1 | CS(=O)(=O)c1ccc2c[c]c(C(=O)O)cc2n1 + [H] | 480.8
acetoxy: CC(=O)Oc1ccc2ccc(C(=O)O)cc2n1 | CC(=O)Oc1ccc2c[c]c(C(=O)O)cc2n1 + [H] | 480.2
trifluoromethyl: O=C(O)c1ccc2ccc(C(F)(F)F)nc2c1 | O=C(O)c1[c]cc2ccc(C(F)(F)F)nc2c1 + [H] | 480.7
acetamido: CC(=O)Nc1ccc2ccc(C(=O)O)cc2n1 | CC(=O)Nc1ccc2c[c]c(C(=O)O)cc2n1 + [H] | 479.8
carbamoyl: NC(=O)c1ccc2ccc(C(=O)O)cc2n1 | NC(=O)c1ccc2c[c]c(C(=O)O)cc2n1 + [H] | 479.8
cyclopropyl: O=C(O)c1ccc2ccc(C3CC3)nc2c1 | O=C(O)c1[c]cc2ccc(C3CC3)nc2c1 + [H] | 479.8

## Deprotonation enthalpy

substituent: molecule | product | deprotonation enthalpy (kJ/mol)
nitro: COC(=O)CC(C)[N+](=O)[O-] | COC(=O)C[C-](C)[N+](=O)[O-] | 1471.6
formyl: COC(=O)CC(C)C=O | COC(=O)C[C-](C)C=O | 1494.8
carboxy: COC(=O)CC(C)C(=O)O | COC(=O)C[C-](C)C(=O)O | 1526.4
carbamoyl: COC(=O)CC(C)C(N)=O | COC(=O)C[C-](C)C(N)=O | 1551.2
methylsulfonyl: COC(=O)CC(C)S(C)(=O)=O | COC(=O)C[C-](C)S(C)(=O)=O | 1531.3
cyano: COC(=O)CC(C)C#N | COC(=O)C[C-](C)C#N | 1548.8
methoxycarbonyl: COC(=O)CC(C)C(=O)OC | COC(=O)C[C-](C)C(=O)OC | 1540.0
acetyl: COC(=O)CC(C)C(C)=O | COC(=O)C[C-](C)C(C)=O | 1529.1